**Bond dissociation enthalpies (computed, gas phase, 298.15 K, ±0.6 kcal/mol)**

**OCc1cc(C(F)(F)F)ccn1**

bond: radicals formed | bond dissociation enthalpy (kcal/mol)
C-O: [OH] (hydroxyl radical) + [CH2]c1cc(C(F)(F)F)ccn1 | 84.1
C-C: [CH2]O + FC(F)(F)c1c[c]ncc1 | 98.1
C-C: OCc1c[c]ccn1 + F[C](F)F | 108.2
C-F: OCc1cc([C](F)F)ccn1 + [F] (fluorine atom) | 118.0
O-H: [O]Cc1cc(C(F)(F)F)ccn1 + [H] (hydrogen atom) | 106.3
C-H: O[CH]c1cc(C(F)(F)F)ccn1 + [H] (hydrogen atom) | 78.8
C-H: OCc1[c]c(C(F)(F)F)ccn1 + [H] (hydrogen atom) | 114.8
C-H: OCc1cc(C(F)(F)F)[c]cn1 + [H] (hydrogen atom) | 115.7
C-H: OCc1cc(C(F)(F)F)c[c]n1 + [H] (hydrogen atom) | 109.1

**C#CC1CCN(C(=O)OC)C(=O)C1**

C-C: [C]#C + COC(=O)N1CC[CH]CC1=O | 122.0
C-N: C#CC1CC[N]C(=O)C1 + CO[C]=O | 97.4
C-O: C#CC1CCN([C]=O)C(=O)C1 + C[O] (methoxy radical) | 95.9
C-O: C#CC1CCN(C([O])=O)C(=O)C1 + [CH3] (methyl radical) | 82.4
C-H: [C]#CC1CCN(C(=O)OC)C(=O)C1 + [H] (hydrogen atom) | 133.5
C-H: C#C[C]1CCN(C(=O)OC)C(=O)C1 + [H] (hydrogen atom) | 86.2
C-H: C#CC1[CH]CN(C(=O)OC)C(=O)C1 + [H] (hydrogen atom) | 100.3
C-H: C#CC1C[CH]N(C(=O)OC)C(=O)C1 + [H] (hydrogen atom) | 94.4
C-H: C#CC1CCN(C(=O)O[CH2])C(=O)C1 + [H] (hydrogen atom) | 99.7
C-H: C#CC1[CH]C(=O)N(C(=O)OC)CC1 + [H] (hydrogen atom) | 94.1